## Computed bonds broken and formed (isolated molecules, 298.15 K, bond dissociation enthalpies in kcal/mol, ±0.5 kcal/mol)

CN(C)C=CC1CC1 + methane, C → trimethylamine, CN(C)C + vinylcyclopropane, C=CC1CC1; broken N-C in CN(C)C=CC1CC1 94.3, C-H in methane, C 104.7; formed N-C in trimethylamine, CN(C)C 78.8, C-H in vinylcyclopropane, C=CC1CC1 110.3; ΔH 199.0 - 189.1 = 9.9 kcal/mol

O=C(O)C1CCC(C(=O)O)CC1 + chloromethane, CCl → acetic acid, CC(=O)O + O=C(O)C1CCC(Cl)CC1; broken C-C in O=C(O)C1CCC(C(=O)O)CC1 92.0, C-Cl in chloromethane, CCl 83.6; formed C-C in acetic acid, CC(=O)O 93.8, C-Cl in O=C(O)C1CCC(Cl)CC1 86.1; ΔH 175.6 - 179.9 = -4.3 kcal/mol

C=NCS(C)=O + chlorine, ClCl → CS(=O)CCl + C=NCl; broken C-N in C=NCS(C)=O 73.7, Cl-Cl in chlorine, ClCl 57.8; formed C-Cl in CS(=O)CCl 81.5, N-Cl in C=NCl 52.6; ΔH 131.5 - 134.1 = -2.6 kcal/mol

CCc1csc(C(N)=O)n1 + hydrogen fluoride, F → CCc1csc(F)n1 + formamide, NC=O; broken C-C in CCc1csc(C(N)=O)n1 102.7, F-H in hydrogen fluoride, F 136.3; formed C-F in CCc1csc(F)n1 123.0, C-H in formamide, NC=O 93.8; ΔH 239.0 - 216.8 = 22.2 kcal/mol